## Bond dissociation enthalpies, calculated (gas phase, 298.15 K, machine-learned potential, ±2 kJ/mol)

### CC(=O)Nc1ccc2cccc(Br)c2c1

| bond | radicals formed | bond dissociation enthalpy (kJ/mol) |
| --- | --- | --- |
| C-N | C[C]=O (acetyl radical) + [NH]c1ccc2cccc(Br)c2c1 | 342.6 |
| C-Br | CC(=O)Nc1ccc2ccc[c]c2c1 + [Br] (bromine atom) | 345.7 |
| C-C | [CH3] (methyl radical) + O=[C]Nc1ccc2cccc(Br)c2c1 | 368.6 |
| N-H | CC(=O)[N]c1ccc2cccc(Br)c2c1 + [H] (hydrogen atom) | 399.2 |
| C-H | [CH2]C(=O)Nc1ccc2cccc(Br)c2c1 + [H] (hydrogen atom) | 409.6 |
| C-N | CC([NH])=O + Brc1cccc2cc[c]cc12 | 461.2 |
| C-H | CC(=O)Nc1ccc2c[c]cc(Br)c2c1 + [H] (hydrogen atom) | 473.5 |
| C-H | CC(=O)Nc1c[c]c2cccc(Br)c2c1 + [H] (hydrogen atom) | 473.5 |
| C-H | CC(=O)Nc1[c]cc2cccc(Br)c2c1 + [H] (hydrogen atom) | 474.1 |
| C-H | CC(=O)Nc1ccc2[c]ccc(Br)c2c1 + [H] (hydrogen atom) | 475.5 |
| C-H | CC(=O)Nc1ccc2cc[c]c(Br)c2c1 + [H] (hydrogen atom) | 475.9 |
| C-H | CC(=O)Nc1[c]c2c(Br)cccc2cc1 + [H] (hydrogen atom) | 476.2 |

### COc1cccc([N+](=O)[O-])n1

| bond | radicals formed | bond dissociation enthalpy (kJ/mol) |
| --- | --- | --- |
| C-N | COc1ccc[c]n1 + O=[N+][O-] | 283.4 |
| C-O | [CH3] (methyl radical) + [O]c1cccc([N+](=O)[O-])n1 | 321.8 |
| C-H | [CH2]Oc1cccc([N+](=O)[O-])n1 + [H] (hydrogen atom) | 414.7 |
| C-O | C[O] (methoxy radical) + O=[N+]([O-])c1ccc[c]n1 | 447.2 |
| C-H | COc1c[c]cc([N+](=O)[O-])n1 + [H] (hydrogen atom) | 474.5 |
| C-H | COc1[c]ccc([N+](=O)[O-])n1 + [H] (hydrogen atom) | 483.9 |
| C-H | COc1cc[c]c([N+](=O)[O-])n1 + [H] (hydrogen atom) | 487.9 |

### C=CCC(=O)OCC#N

| bond | radicals formed | bond dissociation enthalpy (kJ/mol) |
| --- | --- | --- |
| C-O | C=CCC([O])=O + [CH2]C#N | 321.2 |
| C-C | [CH2]C=C (allyl radical) + N#CCO[C]=O | 337.2 |
| C-H | C=C[CH]C(=O)OCC#N + [H] (hydrogen atom) | 340.1 |
| C-H | C=CCC(=O)O[CH]C#N + [H] (hydrogen atom) | 378.6 |
| C-C | [CH]=C (vinyl radical) + [CH2]C(=O)OCC#N | 402.9 |
| C-O | C=CC[C]=O + N#CC[O] | 419.0 |
| C-H | C=[C]CC(=O)OCC#N + [H] (hydrogen atom) | 457.1 |
| C-H | [CH]=CCC(=O)OCC#N + [H] (hydrogen atom) | 466.6 |
| C-C | [CH2]OC(=O)CC=C + [C]#N | 478.6 |

### O=CCCCc1ccccc1

| bond | radicals formed | bond dissociation enthalpy (kJ/mol) |
| --- | --- | --- |
| C-C | [CH2]CC=O + [CH2]c1ccccc1 (benzyl radical) | 325.2 |
| C-C | [CH2]C=O + [CH2]Cc1ccccc1 | 350.5 |
| C-C | [CH]=O (formyl radical) + [CH2]CCc1ccccc1 | 352.8 |
| C-H | O=CCC[CH]c1ccccc1 + [H] (hydrogen atom) | 372.8 |
| C-H | O=[C]CCCc1ccccc1 + [H] (hydrogen atom) | 373.4 |
| C-H | O=C[CH]CCc1ccccc1 + [H] (hydrogen atom) | 381.0 |
| C-H | O=CC[CH]Cc1ccccc1 + [H] (hydrogen atom) | 414.9 |
| C-C | [CH2]CCC=O + [c]1ccccc1 (phenyl radical) | 432.1 |
| C-H | O=CCCCc1c[c]ccc1 + [H] (hydrogen atom) | 470.4 |
| C-H | O=CCCCc1[c]cccc1 + [H] (hydrogen atom) | 471.2 |
| C-H | O=CCCCc1cc[c]cc1 + [H] (hydrogen atom) | 472.4 |

### CS(=O)(=O)c1ccc2cccc(N)c2c1

| bond | radicals formed | bond dissociation enthalpy (kJ/mol) |
| --- | --- | --- |
| C-S | [CH3] (methyl radical) + Nc1cccc2ccc([S](=O)=O)cc12 | 300.6 |
| C-S | C[S](=O)=O + Nc1cccc2cc[c]cc12 | 352.9 |
| N-H | CS(=O)(=O)c1ccc2cccc([NH])c2c1 + [H] (hydrogen atom) | 370.3 |
| C-H | [CH2]S(=O)(=O)c1ccc2cccc(N)c2c1 + [H] (hydrogen atom) | 435.9 |
| C-N | CS(=O)(=O)c1ccc2ccc[c]c2c1 + [NH2] (amino radical) | 440.6 |
| C-H | CS(=O)(=O)c1ccc2c[c]cc(N)c2c1 + [H] (hydrogen atom) | 471.4 |
| C-H | CS(=O)(=O)c1[c]c2c(N)cccc2cc1 + [H] (hydrogen atom) | 473.3 |
| C-H | CS(=O)(=O)c1c[c]c2cccc(N)c2c1 + [H] (hydrogen atom) | 474.4 |
| C-H | CS(=O)(=O)c1ccc2cc[c]c(N)c2c1 + [H] (hydrogen atom) | 475.6 |
| C-H | CS(=O)(=O)c1ccc2[c]ccc(N)c2c1 + [H] (hydrogen atom) | 478.4 |
| C-H | CS(=O)(=O)c1[c]cc2cccc(N)c2c1 + [H] (hydrogen atom) | 479.0 |

### CS(=O)(=O)C1CCNC1N=Cc1nccnn1

| bond | radicals formed | bond dissociation enthalpy (kJ/mol) |
| --- | --- | --- |
| C-H | CS(=O)(=O)C1CCN[C]1N=Cc1nccnn1 + [H] (hydrogen atom) | 275.9 |
| C-N | CS(=O)(=O)C1[CH]NCC1 + [N]=Cc1nccnn1 | 297.9 |
| C-S | C[S](=O)=O + [CH]1CCNC1N=Cc1nccnn1 | 302.5 |
| C-S | [CH3] (methyl radical) + O=[S](=O)C1CCNC1N=Cc1nccnn1 | 308.6 |
| C-H | CS(=O)(=O)C1C[CH]NC1N=Cc1nccnn1 + [H] (hydrogen atom) | 391.1 |
| N-H | CS(=O)(=O)C1CC[N]C1N=Cc1nccnn1 + [H] (hydrogen atom) | 399.4 |
| C-H | CS(=O)(=O)[C]1CCNC1N=Cc1nccnn1 + [H] (hydrogen atom) | 411.1 |
| C-H | CS(=O)(=O)C1[CH]CNC1N=Cc1nccnn1 + [H] (hydrogen atom) | 413.4 |
| C-H | CS(=O)(=O)C1CCNC1N=[C]c1nccnn1 + [H] (hydrogen atom) | 418.1 |
| C-C | [CH]=NC1NCCC1S(C)(=O)=O + [c]1nccnn1 | 437.7 |
| C-H | [CH2]S(=O)(=O)C1CCNC1N=Cc1nccnn1 + [H] (hydrogen atom) | 440.3 |
| C-H | CS(=O)(=O)C1CCNC1N=Cc1n[c]cnn1 + [H] (hydrogen atom) | 444.7 |
| C-H | CS(=O)(=O)C1CCNC1N=Cc1nc[c]nn1 + [H] (hydrogen atom) | 466.6 |

### O=C(Cc1ccccc1)OP(=O)(O)O

| bond | radicals formed | bond dissociation enthalpy (kJ/mol) |
| --- | --- | --- |
| C-C | O=[C]OP(=O)(O)O + [CH2]c1ccccc1 (benzyl radical) | 350.2 |
| C-H | O=C([CH]c1ccccc1)OP(=O)(O)O + [H] (hydrogen atom) | 350.6 |
| C-C | [CH2]C(=O)OP(=O)(O)O + [c]1ccccc1 (phenyl radical) | 412.2 |
| C-O | O=[C]Cc1ccccc1 + [O]P(=O)(O)O | 425.9 |
| O-P | [O]C(=O)Cc1ccccc1 + O=[P](O)O | 463.4 |
| C-H | O=C(Cc1c[c]ccc1)OP(=O)(O)O + [H] (hydrogen atom) | 472.8 |
| C-H | O=C(Cc1cc[c]cc1)OP(=O)(O)O + [H] (hydrogen atom) | 473.4 |
| C-H | O=C(Cc1[c]cccc1)OP(=O)(O)O + [H] (hydrogen atom) | 474.8 |
| O-H | [O]P(=O)(O)OC(=O)Cc1ccccc1 + [H] (hydrogen atom) | 487.1 |
| O-P | O=C(Cc1ccccc1)O[P](=O)O + [OH] (hydroxyl radical) | 517.2 |

### C=CCC(=O)O

| bond | radicals formed | bond dissociation enthalpy (kJ/mol) |
| --- | --- | --- |
| C-C | [CH2]C=C (allyl radical) + O=[C]O | 324.8 |
| C-H | C=C[CH]C(=O)O + [H] (hydrogen atom) | 340.9 |
| C-C | [CH]=C (vinyl radical) + [CH2]C(=O)O | 402.6 |
| C-H | C=[C]CC(=O)O + [H] (hydrogen atom) | 456.5 |
| C-O | C=CC[C]=O + [OH] (hydroxyl radical) | 456.6 |
| O-H | C=CCC([O])=O + [H] (hydrogen atom) | 459.4 |
| C-H | [CH]=CCC(=O)O + [H] (hydrogen atom) | 465.7 |